Computed electron affinities of radicals (isolated molecules, 298.15 K, ±0.5 kcal/mol)

radical: anion | electron affinity (kcal/mol)
O=P(O)(O)OC([S])CO: O=P(O)(O)OC([S-])CO | 74.6
[O]P(=O)(O)OCC(O)C1CO1: O=P([O-])(O)OCC(O)C1CO1 | 109.0
[O]P(=O)(O)OC(O)CO: O=P([O-])(O)OC(O)CO | 109.9
[O]P(=O)(O)OCC(O)[SiH3]: O=P([O-])(O)OCC(O)[SiH3] | 111.7
[O]P(=O)(O)OC(S)CO: O=P([O-])(O)OC(S)CO | 113.6
[O]P(=O)(O)OC(CO)c1ccncc1: O=P([O-])(O)OC(CO)c1ccncc1 | 115.0
[O]P(=O)(O)OCC(O)C(F)(F)F: O=P([O-])(O)OCC(O)C(F)(F)F | 116.2
[O]P(=O)(O)OC(F)CO: O=P([O-])(O)OC(F)CO | 116.9
[O]P(=O)(O)OCC(O)OC(F)(F)F: O=P([O-])(O)OCC(O)OC(F)(F)F | 119.0